## Interaction energies (computed, isolated molecules, molecules kept rigid in the shapes that they have in contact, zero with the same shapes far apart, machine-learned potential, ±0.004 eV)

### [NH4+] (ammonium) and FC(F)F (fluoroform), H···F

distance (Å)  energy (eV)
1.49          -0.229
1.69          -0.410
1.89          -0.448
2.09          -0.428
2.29          -0.389
2.59          -0.326
2.89          -0.273
3.39          -0.209
3.89          -0.166
4.89          -0.112
5.89          -0.080
7.89          -0.047

### O=C(O)C(Cl)Cl and CC(N)=O (acetamide), H···O

distance (Å)  energy (eV)
1.25          -0.122
1.45          -0.514
1.65          -0.596
1.85          -0.554
2.05          -0.472
2.35          -0.345
2.65          -0.242
3.15          -0.133
3.65          -0.075
4.65          -0.027
5.65          -0.012
7.65          -0.004

### C[P@@H]C1CC1 and NC=O (formamide), P···H

distance (Å)  energy (eV)
2.17          -0.166
2.37          -0.271
2.57          -0.297
2.77          -0.283
2.97          -0.252
3.27          -0.199
3.57          -0.151
4.07          -0.093
4.57          -0.057
5.57          -0.024
6.57          -0.010
8.57          -0.003

### N#CC[C@@H]1CO1 and CF (fluoromethane), C···F

distance (Å)  energy (eV)
2.69          -0.124
2.89          -0.186
3.09          -0.200
3.29          -0.192
3.49          -0.175
3.79          -0.145
4.09          -0.118
4.59          -0.082
5.09          -0.057
6.09          -0.029
7.09          -0.016
9.09          -0.006

### C/C(O)=C/O and c1ccsc1 (thiophene), C···S

distance (Å)  energy (eV)
2.95          -0.098
3.15          -0.199
3.35          -0.222
3.55          -0.209
3.75          -0.182
4.05          -0.140
4.35          -0.104
4.85          -0.063
5.35          -0.039
6.35          -0.016
7.35          -0.008
9.35          -0.003

### CN(C)/C=N/O and CS (methanethiol), H···S

distance (Å)  energy (eV)
2.01          -0.116
2.21          -0.246
2.41          -0.275
2.61          -0.259
2.81          -0.225
3.11          -0.170
3.41          -0.123
3.91          -0.071
4.41          -0.042
5.41          -0.015
6.41          -0.006
8.41          -0.002